# Calculated reaction enthalpies from bond strengths (gas phase, 298.15 K, bond dissociation enthalpies in kcal/mol, from a machine-learned potential, ±0.5 kcal/mol)

CC(=O)CC(C)NC(C)=O + O (water) → CC(=O)NC(C)CO + CC=O (acetaldehyde); broken C-C in CC(=O)CC(C)NC(C)=O 85.4, O-H in O (water) 118.6; formed C-O in CC(=O)NC(C)CO 96.4, C-H in CC=O (acetaldehyde) 89.1; ΔH 204.0 - 185.5 = 18.5 kcal/mol

CC(=O)CC(C)OP(=O)(O)O + N (ammonia) → CN (methylamine) + CC(=O)CCOP(=O)(O)O; broken C-C in CC(=O)CC(C)OP(=O)(O)O 90.5, N-H in N (ammonia) 107.2; formed C-N in CN (methylamine) 84.2, C-H in CC(=O)CCOP(=O)(O)O 98.4; ΔH 197.7 - 182.6 = 15.1 kcal/mol